# Electron affinities of radicals, computed (gas phase, 298.15 K, ±0.02 eV)

radical: anion; electron affinity (eV)
[CH2]C(=O)NC=Cc1nnsn1: [CH2-]C(=O)NC=Cc1nnsn1; 2.343
CC(=O)[N]C=Cc1nnsn1: CC(=O)[N-]C=Cc1nnsn1; 3.027